# Conformers of CC#C/C=C\[C@H]1C[C@@H]1S (calculated, isolated molecules, atoms numbered as in the SMILES, hydrogens last, ±0.1 kcal/mol)

conformer	shape	relative energy (kcal/mol)
1	C4-C5-C6-C7 -121°; C7-C8-S9-H19 -140°	0.00
2	C4-C5-C6-C7 -122°; C7-C8-S9-H19 73°	0.15
3	C4-C5-C6-C7 -36°; C7-C8-S9-H19 -146°	0.38
4	C4-C5-C6-C7 -34°; C7-C8-S9-H19 73°	0.62
5	C4-C5-C6-C7 42°; C7-C8-S9-H19 75°	0.95